## Geometry, computed (isolated molecules, Å, at the energy minimum)

### O=C(NCc1ccccc1)NC[N+](=O)[O-], C9H11N3O3

Rotational constants (GHz): 1.163, 0.331, 0.276

26
O=C(NCc1ccccc1)NC[N+](=O)[O-]
O -0.51 1.77 1.68
C -1.19 1.41 0.74
N -1.60 0.14 0.54
C -1.02 -0.96 1.29
C 0.07 -1.67 0.53
C 1.15 -0.96 0.01
C 2.15 -1.61 -0.70
C 2.08 -2.99 -0.89
C 1.01 -3.71 -0.38
C 0.01 -3.05 0.33
N -1.67 2.33 -0.20
C -1.03 3.59 -0.22
N 0.39 3.52 -0.79
O 0.76 2.47 -1.28
O 1.03 4.56 -0.72
H -2.01 -0.09 -0.35
H -1.80 -1.66 1.56
H -0.62 -0.52 2.20
H 1.21 0.11 0.15
H 2.98 -1.05 -1.10
H 2.86 -3.50 -1.45
H 0.95 -4.78 -0.53
H -0.83 -3.61 0.73
H -1.92 1.96 -1.10
H -1.55 4.30 -0.85
H -0.91 3.98 0.78

### O=CCNC(=O)NCC(=O)O, C5H8N2O4

Rotational constants (GHz): 3.012, 0.413, 0.370

19
O=CCNC(=O)NCC(=O)O
O 1.92 -3.28 -1.18
C 2.47 -2.91 -0.17
C 2.00 -1.74 0.64
N 0.80 -1.20 0.09
C 0.49 0.11 0.34
O 1.10 0.79 1.15
N -0.56 0.60 -0.40
C -1.10 1.88 -0.04
C -2.56 1.93 -0.42
O -3.18 1.00 -0.86
O -3.08 3.14 -0.20
H 3.36 -3.43 0.22
H 1.87 -2.08 1.68
H 2.81 -1.00 0.67
H 0.51 -1.61 -0.79
H -1.23 -0.05 -0.77
H -0.59 2.70 -0.55
H -1.01 2.07 1.03
H -4.01 3.09 -0.45

### O=CCNC(=O)NCc1ccccc1, C10H12N2O2

Rotational constants (GHz): 1.671, 0.278, 0.273

26
O=CCNC(=O)NCc1ccccc1
O 2.00 1.63 -4.37
C 0.86 2.03 -4.32
C -0.01 1.87 -3.11
N 0.68 1.13 -2.09
C 0.32 1.33 -0.78
O -0.67 1.96 -0.46
N 1.18 0.75 0.13
C 0.78 0.65 1.52
C -0.02 -0.59 1.83
C -1.35 -0.68 1.43
C -2.08 -1.84 1.69
C -1.48 -2.91 2.35
C -0.16 -2.82 2.75
C 0.57 -1.66 2.49
H 0.39 2.54 -5.18
H -0.94 1.38 -3.42
H -0.30 2.87 -2.76
H 1.65 0.93 -2.31
H 1.74 -0.01 -0.22
H 1.68 0.68 2.13
H 0.20 1.55 1.74
H -1.81 0.15 0.91
H -3.11 -1.91 1.38
H -2.05 -3.81 2.55
H 0.31 -3.64 3.27
H 1.60 -1.59 2.82

### C#CCNCBr, C4H6BrN

Rotational constants (GHz): 4.859, 1.072, 0.987

12
C#CCNCBr
C 1.17 1.99 -1.02
C 1.00 1.10 -0.23
C 0.77 0.04 0.75
N 0.12 -1.11 0.13
C -1.15 -0.88 -0.40
Br -2.55 -0.33 0.96
H 1.33 2.77 -1.72
H 0.18 0.44 1.58
H 1.73 -0.30 1.15
H 0.13 -1.91 0.75
H -1.15 -0.05 -1.10
H -1.58 -1.77 -0.84

### C#CCNCC(=O)OC, C6H9NO2

Rotational constants (GHz): 3.157, 0.862, 0.780

18
C#CCNCC(=O)OC
C 2.05 1.74 -2.30
C 0.90 1.45 -2.05
C -0.48 1.10 -1.72
N -0.66 -0.35 -1.66
C 0.06 -0.97 -0.57
C -0.49 -0.63 0.80
O -1.55 -0.10 1.01
O 0.35 -1.03 1.77
C -0.13 -0.79 3.10
H 3.05 2.01 -2.52
H -0.75 1.60 -0.78
H -1.14 1.49 -2.50
H -1.65 -0.54 -1.55
H 0.02 -2.05 -0.68
H 1.11 -0.68 -0.62
H 0.65 -1.17 3.75
H -1.06 -1.32 3.27
H -0.28 0.27 3.26